**Bonds broken and formed (computed, gas phase, 298.15 K, bond dissociation enthalpies in kcal/mol, machine-learned potential, ±0.5 kcal/mol)**

NCc1cc(CN)on1 + C → CCN + NCc1ccno1; broken C-C in NCc1cc(CN)on1 101.1, C-H in C 104.7; formed C-C in CCN 82.5, C-H in NCc1ccno1 116.6; ΔH 205.8 - 199.1 = 6.7 kcal/mol